# Calculated binding of pairs of molecules (isolated molecules, best geometry found, against the relaxed molecules far apart, ±0.4 kJ/mol)

{"pair": "ethylene (C=C) with fluorine (FF)", "energy_gained_on_contact_kj_per_mol": 4.7, "closest_contact": "C···F 3.00 Å"}
{"pair": "C=CC[SiH2]CO with dimethylamine (CNC)", "energy_gained_on_contact_kj_per_mol": 19.1, "closest_contact": "O···H 2.14 Å"}
{"pair": "methanethiol (CS) with hydrogen bromide (Br)", "energy_gained_on_contact_kj_per_mol": 19.1, "closest_contact": "S···H 2.35 Å"}
{"pair": "methanol (CO) with naphthalene (c1ccc2ccccc2c1)", "energy_gained_on_contact_kj_per_mol": 20.3, "closest_contact": "H···C 2.52 Å"}
{"pair": "CO[SiH2]C with dimethylamine (CNC)", "energy_gained_on_contact_kj_per_mol": 22.0, "closest_contact": "H···H 2.45 Å"}
{"pair": "CC(=O)OC=N with trimethylamine (CN(C)C)", "energy_gained_on_contact_kj_per_mol": 22.1, "closest_contact": "H···N 2.07 Å"}
{"pair": "CO[SiH2]C(=O)O with water (O)", "energy_gained_on_contact_kj_per_mol": 41.1, "closest_contact": "H···O 1.79 Å"}
{"pair": "OC1=NCCO1 with OC=O", "energy_gained_on_contact_kj_per_mol": 86.8, "closest_contact": "N···H 1.62 Å"}

8
C=C and FF, energy gained on contact 4.7 kJ/mol
C 0.105 -0.970 -0.565
C 0.028 0.248 -1.096
H 1.057 -1.458 -0.409
H -0.781 -1.514 -0.271
H -0.924 0.735 -1.252
H 0.914 0.791 -1.391
F -0.127 0.801 1.846
F -0.272 1.367 3.139

8
CS and Br, energy gained on contact 19.1 kJ/mol
C -0.744 -0.624 0.358
S 0.594 0.263 1.197
H -1.661 -0.567 0.934
H -0.426 -1.661 0.296
H -0.894 -0.238 -0.646
H 0.023 1.472 1.180
Br 1.621 0.732 -2.372
H 1.488 0.624 -0.947